Conformers of CC(=O)O[C@@H](CCl)B(O)O, calculated (gas phase, atoms numbered as in the SMILES, hydrogens last, ±0.4 kJ/mol):

conformer,shape,energy above the lowest (kJ/mol)
1,C1-C2-O4-C5 -174°; C2-O4-C5-C6 160°; O4-C5-C6-Cl7 -65°; O4-C5-B8-O9 60°; C5-B8-O9-H17 2°; hydrogen bond O9-H···O3 1.89 Å,0.0
2,C1-C2-O4-C5 -178°; C2-O4-C5-C6 75°; O4-C5-C6-Cl7 63°; O4-C5-B8-O9 -179°; C5-B8-O9-H17 178°,1.4
3,C1-C2-O4-C5 -175°; C2-O4-C5-C6 -79°; O4-C5-C6-Cl7 -167°; O4-C5-B8-O9 37°; C5-B8-O9-H17 178°,6.2
4,C1-C2-O4-C5 -179°; C2-O4-C5-C6 77°; O4-C5-C6-Cl7 66°; O4-C5-B8-O9 -179°; C5-B8-O9-H17 2°,16.7
5,C1-C2-O4-C5 177°; C2-O4-C5-C6 -74°; O4-C5-C6-Cl7 -56°; O4-C5-B8-O9 45°; C5-B8-O9-H17 -4°,23.8